Vibrations of CCO[C@H]1CNC[C@@H](B(O)O)C1, C7H16BNO3, calculated (isolated molecules, harmonic):

Frequencies (harmonic, cm-1): 24, 45, 69, 102, 106, 151, 210, 242, 257, 294, 316, 369, 376, 429, 466, 487, 514, 533, 584, 597, 666, 773, 824, 838, 878, 896, 904, 944, 969, 1001, 1027, 1033, 1065, 1107, 1120, 1141, 1150, 1166, 1170, 1188, 1193, 1222, 1292, 1303, 1315, 1326, 1333, 1364, 1371, 1387, 1394, 1399, 1409, 1430, 1442, 1487, 1492, 1492, 1500, 1506, 1509, 1534, 2947, 2982, 2988, 2996, 3017, 3033, 3037, 3049, 3057, 3096, 3105, 3129, 3135, 3507, 3854, 3886
Zero-point energy: 153.7 kcal/mol
Entropy at 298.15 K (vibrations below 60 cm^-1 counted as 60): 472.6 J/(mol K)
Rotational constants (GHz): 1.416, 0.492, 0.383